Bond dissociation enthalpies (computed, isolated molecules, 298.15 K, some bonds left out, ±1.8 kJ/mol)

**CCCC(C)CC**

bond	radicals formed	bond dissociation enthalpy (kJ/mol)
C-C	C[CH]CCC + [CH2]C (ethyl radical)	361
C-C	[CH2]CC + C[CH]CC	362
C-C	CC[CH]CCC + [CH3] (methyl radical)	366
C-C	[CH2]C (ethyl radical) + [CH2]C(C)CC	368
C-C	[CH2]C(C)CCC + [CH3] (methyl radical)	372
C-C	[CH3] (methyl radical) + [CH2]CC(C)CC	373
C-H	CCC[C](C)CC + [H] (hydrogen atom)	405
C-H	C[CH]C(C)CCC + [H] (hydrogen atom)	411
C-H	C[CH]CC(C)CC + [H] (hydrogen atom)	411
C-H	CC[CH]C(C)CC + [H] (hydrogen atom)	412
C-H	[CH2]CC(C)CCC + [H] (hydrogen atom)	422
C-H	[CH2]C(CC)CCC + [H] (hydrogen atom)	423
C-H	[CH2]CCC(C)CC + [H] (hydrogen atom)	424

**CCCC(C)CO**

bond	radicals formed	bond dissociation enthalpy (kJ/mol)
C-C	C[CH]CCC + [CH2]O	354
C-C	[CH2]CC + C[CH]CO	366
C-C	[CH2]C (ethyl radical) + [CH2]C(C)CO	368
C-C	CCC[CH]CO + [CH3] (methyl radical)	371
C-C	[CH3] (methyl radical) + [CH2]CC(C)CO	373
C-O	[CH2]C(C)CCC + [OH] (hydroxyl radical)	394
C-H	CCCC(C)[CH]O + [H] (hydrogen atom)	399
C-H	CCC[C](C)CO + [H] (hydrogen atom)	405
C-H	C[CH]CC(C)CO + [H] (hydrogen atom)	412
C-H	CC[CH]C(C)CO + [H] (hydrogen atom)	414
C-H	[CH2]C(CO)CCC + [H] (hydrogen atom)	423
C-H	[CH2]CCC(C)CO + [H] (hydrogen atom)	424
O-H	CCCC(C)C[O] + [H] (hydrogen atom)	437

**CCCC(C)Cc1ccccc1**

bond	radicals formed	bond dissociation enthalpy (kJ/mol)
C-C	C[CH]CCC + [CH2]c1ccccc1 (benzyl radical)	318
C-C	[CH2]CC + C[CH]Cc1ccccc1	368
C-H	CCCC(C)[CH]c1ccccc1 + [H] (hydrogen atom)	369
C-C	[CH2]C (ethyl radical) + [CH2]C(C)Cc1ccccc1	369
C-C	CCC[CH]Cc1ccccc1 + [CH3] (methyl radical)	371
C-C	[CH3] (methyl radical) + [CH2]CC(C)Cc1ccccc1	372
C-H	CCC[C](C)Cc1ccccc1 + [H] (hydrogen atom)	404
C-H	C[CH]CC(C)Cc1ccccc1 + [H] (hydrogen atom)	411
C-H	CC[CH]C(C)Cc1ccccc1 + [H] (hydrogen atom)	415
C-H	[CH2]CCC(C)Cc1ccccc1 + [H] (hydrogen atom)	424
C-H	[CH2]C(CCC)Cc1ccccc1 + [H] (hydrogen atom)	425
C-C	[CH2]C(C)CCC + [c]1ccccc1 (phenyl radical)	432
C-H	CCCC(C)Cc1[c]cccc1 + [H] (hydrogen atom)	470
C-H	CCCC(C)Cc1c[c]ccc1 + [H] (hydrogen atom)	470
C-H	CCCC(C)Cc1cc[c]cc1 + [H] (hydrogen atom)	472

**CCCC(C)N**

bond	radicals formed	bond dissociation enthalpy (kJ/mol)
C-C	[CH2]CC + C[CH]N	344
C-C	CCC[CH]N + [CH3] (methyl radical)	349
C-N	C[CH]CCC + [NH2] (amino radical)	359
C-C	[CH3] (methyl radical) + [CH2]CC(C)N	371
C-C	[CH2]C (ethyl radical) + [CH2]C(C)N	372
C-H	CCC[C](C)N + [H] (hydrogen atom)	382
C-H	C[CH]CC(C)N + [H] (hydrogen atom)	410
C-H	CC[CH]C(C)N + [H] (hydrogen atom)	416
N-H	CCCC(C)[NH] + [H] (hydrogen atom)	422
C-H	[CH2]CCC(C)N + [H] (hydrogen atom)	425
C-H	[CH2]C(N)CCC + [H] (hydrogen atom)	428

**CCCC(C)N(C)C**

bond	radicals formed	bond dissociation enthalpy (kJ/mol)
C-N	CCCC(C)[N]C + [CH3] (methyl radical)	319
C-N	C[CH]CCC + C[N]C	322
C-C	[CH2]CC + C[CH]N(C)C	334
C-C	CCC[CH]N(C)C + [CH3] (methyl radical)	337
C-C	[CH2]C (ethyl radical) + [CH2]C(C)N(C)C	369
C-C	[CH3] (methyl radical) + [CH2]CC(C)N(C)C	372
C-H	[CH2]N(C)C(C)CCC + [H] (hydrogen atom)	382
C-H	CCC[C](C)N(C)C + [H] (hydrogen atom)	383
C-H	CC[CH]C(C)N(C)C + [H] (hydrogen atom)	412
C-H	C[CH]CC(C)N(C)C + [H] (hydrogen atom)	413
C-H	[CH2]CCC(C)N(C)C + [H] (hydrogen atom)	424
C-H	[CH2]C(CCC)N(C)C + [H] (hydrogen atom)	426

**CCCC(C)O**

bond	radicals formed	bond dissociation enthalpy (kJ/mol)
C-C	[CH2]CC + C[CH]O	360
C-C	CCC[CH]O + [CH3] (methyl radical)	364
C-C	[CH3] (methyl radical) + [CH2]CC(C)O	371
C-C	[CH2]C (ethyl radical) + [CH2]C(C)O	373
C-H	CCC[C](C)O + [H] (hydrogen atom)	394
C-O	C[CH]CCC + [OH] (hydroxyl radical)	399
C-H	C[CH]CC(C)O + [H] (hydrogen atom)	409
C-H	CC[CH]C(C)O + [H] (hydrogen atom)	416
C-H	[CH2]CCC(C)O + [H] (hydrogen atom)	425
C-H	[CH2]C(O)CCC + [H] (hydrogen atom)	427
O-H	CCCC(C)[O] + [H] (hydrogen atom)	444

**CCCC(C)ON=O**

bond	radicals formed	bond dissociation enthalpy (kJ/mol)
N-O	CCCC(C)[O] + [N]=O	180
C-O	C[CH]CCC + [O]N=O	258
C-C	[CH3] (methyl radical) + [CH2]CC(C)ON=O	376
C-C	[CH2]C (ethyl radical) + [CH2]C(C)ON=O	377
C-H	C[CH]CC(C)ON=O + [H] (hydrogen atom)	413
C-H	CC[CH]C(C)ON=O + [H] (hydrogen atom)	417
C-H	[CH2]CCC(C)ON=O + [H] (hydrogen atom)	425
C-H	[CH2]C(CCC)ON=O + [H] (hydrogen atom)	432

**CCCC(C)S**

bond	radicals formed	bond dissociation enthalpy (kJ/mol)
C-S	C[CH]CCC + [SH] (sulfanyl radical)	309
C-C	[CH2]CC + C[CH]S	348
C-C	CCC[CH]S + [CH3] (methyl radical)	350
S-H	CCCC(C)[S] + [H] (hydrogen atom)	366
C-C	[CH2]C (ethyl radical) + [CH2]C(C)S	367
C-C	[CH3] (methyl radical) + [CH2]CC(C)S	374
C-H	CCC[C](C)S + [H] (hydrogen atom)	389
C-H	CC[CH]C(C)S + [H] (hydrogen atom)	408
C-H	C[CH]CC(C)S + [H] (hydrogen atom)	411
C-H	[CH2]C(S)CCC + [H] (hydrogen atom)	421
C-H	[CH2]CCC(C)S + [H] (hydrogen atom)	423